# Conformers of O=C(C1CCC1)[C@@H]1CS[C@@H](O)O[C@H]1C(=O)N[C@@H]1CCO1 (calculated, gas phase, atoms numbered as in the SMILES, hydrogens last, ±0.1 kcal/mol)

{"conformer": "1", "shape": "O1-C2-C3-C4 8°; O1-C2-C7-C8 150°; S9-C10-O11-H32 74°; O12-C13-C14-O15 27°; C13-C14-N16-C17 -165°; hydrogen bond O11-H···O15 1.77 Å; hydrogen bond N16-H···O1 2.10 Å", "delta_e_kcal_per_mol": 0.00}
{"conformer": "2", "shape": "O1-C2-C3-C4 10°; O1-C2-C7-C8 154°; S9-C10-O11-H32 -173°; O12-C13-C14-O15 138°; C13-C14-N16-C17 13°; C2 on C7 axial; O11 on C10 axial; C14 on C13 axial; hydrogen bond O11-H···O20 1.87 Å", "delta_e_kcal_per_mol": 0.49}
{"conformer": "3", "shape": "O1-C2-C3-C4 90°; O1-C2-C7-C8 92°; S9-C10-O11-H32 -166°; O12-C13-C14-O15 150°; C13-C14-N16-C17 13°; hydrogen bond O11-H···O20 1.91 Å", "delta_e_kcal_per_mol": 0.75}
{"conformer": "4", "shape": "O1-C2-C3-C4 19°; O1-C2-C7-C8 71°; S9-C10-O11-H32 -173°; O12-C13-C14-O15 170°; C13-C14-N16-C17 -175°; C2 on C7 equatorial; O11 on C10 equatorial; C14 on C13 equatorial", "delta_e_kcal_per_mol": 1.50}